Conformers of CN(C)[C@H]1CCOCC[C@H]1NC(=O)C1OCCO1, computed (gas phase, atoms numbered as in the SMILES, hydrogens last, from a machine-learned potential, ±0.4 kJ/mol)

| conformer | shape | energy above the lowest (kJ/mol) |
| --- | --- | --- |
| 1 | C1-N2-C4-C5 173°; C9-C10-N11-C12 -126°; C10-N11-C12-O13 10°; N11-C12-C14-O15 117° | 0.00 |
| 2 | C1-N2-C4-C5 161°; C9-C10-N11-C12 -115°; C10-N11-C12-O13 -3°; N11-C12-C14-O15 -96°; hydrogen bond N11-H···O7 2.25 Å | 3.58 |
| 3 | C1-N2-C4-C5 -71°; C9-C10-N11-C12 -111°; C10-N11-C12-O13 -9°; N11-C12-C14-O15 18°; hydrogen bond N11-H···O7 2.30 Å | 5.77 |
| 4 | C1-N2-C4-C5 54°; C9-C10-N11-C12 -117°; C10-N11-C12-O13 7°; N11-C12-C14-O15 -1° | 6.10 |
| 5 | C1-N2-C4-C5 -58°; C9-C10-N11-C12 -108°; C10-N11-C12-O13 -6°; N11-C12-C14-O15 -94°; hydrogen bond N11-H···O7 2.23 Å | 11.66 |